**Reaction energies (computed, gas phase, 298.15 K, ±4 kJ/mol)**

reaction: type, ΔH (kJ/mol), ΔG (kJ/mol)
- CCCC(=O)Nc1cccc(C(N)=O)c1 + nitric acid (O[N+](=O)[O-]) -> CCCC(=O)Nc1cc(C(N)=O)ccc1[N+](=O)[O-] + water (O): nitration of the aromatic ring with nitric acid, -125, -117